Computed bond strengths of N#Cc1c[nH]c2cc(Br)ccc12 (isolated molecules, 298.15 K, ±0.5 kcal/mol):

{"bond": "C-Br", "radicals_formed": "N#Cc1c[nH]c2c[c]ccc12 + bromine atom ([Br])", "bond_dissociation_enthalpy_kcal_per_mol": 82.0}
{"bond": "N-H", "radicals_formed": "N#CC1=C[N]c2cc(Br)ccc21 + hydrogen atom ([H])", "bond_dissociation_enthalpy_kcal_per_mol": 93.0}
{"bond": "C-H", "radicals_formed": "N#Cc1c[nH]c2cc(Br)c[c]c12 + hydrogen atom ([H])", "bond_dissociation_enthalpy_kcal_per_mol": 114.6}
{"bond": "C-H", "radicals_formed": "N#Cc1c[nH]c2cc(Br)[c]cc12 + hydrogen atom ([H])", "bond_dissociation_enthalpy_kcal_per_mol": 114.6}
{"bond": "C-H", "radicals_formed": "N#Cc1c[nH]c2[c]c(Br)ccc12 + hydrogen atom ([H])", "bond_dissociation_enthalpy_kcal_per_mol": 115.2}
{"bond": "C-H", "radicals_formed": "N#Cc1[c][nH]c2cc(Br)ccc12 + hydrogen atom ([H])", "bond_dissociation_enthalpy_kcal_per_mol": 120.9}
{"bond": "C-C", "radicals_formed": "[C]#N + Brc1ccc2[c]c[nH]c2c1", "bond_dissociation_enthalpy_kcal_per_mol": 142.5}